# Calculated geometry (gas phase, Å, at the energy minimum)

## Cc1ccc(CSCC(C)(C)C)cc1, C13H20S

Rotational constants (GHz): 1.117, 0.316, 0.283

34
Cc1ccc(CSCC(C)(C)C)cc1 C13H20S
C 4.4872 -0.3262 -2.1401
C 2.9940 -0.3817 -1.9832
C 2.3946 -1.2946 -1.1217
C 1.0078 -1.3618 -1.0023
C 0.1863 -0.5142 -1.7386
C -1.3049 -0.5751 -1.5909
S -2.0366 0.9291 -0.8738
C -1.1262 1.0858 0.6837
C -1.7802 0.4813 1.9332
C -3.1053 1.1794 2.2223
C -2.0192 -1.0150 1.7610
C -0.8187 0.7095 3.0990
C 0.7855 0.4086 -2.5981
C 2.1654 0.4693 -2.7200
H 4.8257 0.6936 -2.3153
H 4.8106 -0.9310 -2.9884
H 4.9895 -0.7056 -1.2520
H 3.0142 -1.9601 -0.5345
H 0.5620 -2.0829 -0.3283
H -1.5934 -1.4471 -1.0070
H -1.7884 -0.6505 -2.5654
H -0.9967 2.1592 0.8343
H -0.1318 0.6622 0.5262
H -3.8032 1.0434 1.3962
H -3.5601 0.7725 3.1265
H -2.9554 2.2503 2.3715
H -2.7212 -1.2040 0.9487
H -2.4396 -1.4363 2.6750
H -1.0855 -1.5392 1.5469
H -0.6266 1.7736 3.2448
H 0.1368 0.2134 2.9199
H -1.2386 0.3126 4.0241
H 0.1612 1.0909 -3.1603
H 2.6110 1.1905 -3.3934

## Cc1ccc(CSCC(C)C)cc1, C12H18S

Rotational constants (GHz): 1.185, 0.395, 0.332

31
Cc1ccc(CSCC(C)C)cc1 C12H18S
C 3.8467 -2.3149 0.6197
C 2.7057 -1.6293 -0.0771
C 1.3937 -2.0596 0.0945
C 0.3430 -1.4364 -0.5749
C 0.5776 -0.3656 -1.4318
C -0.5588 0.3228 -2.1283
S -0.8231 2.0328 -1.5699
C -0.9624 1.7705 0.2117
C -2.2033 1.0116 0.6750
C -3.4779 1.7981 0.4067
C -2.0635 0.6838 2.1574
C 1.8919 0.0732 -1.6002
C 2.9370 -0.5514 -0.9357
H 4.6385 -1.6079 0.8616
H 3.5165 -2.7876 1.5430
H 4.2794 -3.0901 -0.0140
H 1.1868 -2.8880 0.7602
H -0.6706 -1.7876 -0.4253
H -0.3614 0.4216 -3.1959
H -1.4784 -0.2499 -2.0142
H -0.0564 1.2648 0.5504
H -0.9592 2.7740 0.6436
H -2.2522 0.0687 0.1227
H -3.4756 2.7261 0.9829
H -4.3570 1.2247 0.7000
H -3.5685 2.0548 -0.6476
H -1.1719 0.0854 2.3469
H -2.9301 0.1300 2.5186
H -1.9853 1.6014 2.7439
H 2.0894 0.9202 -2.2445
H 3.9495 -0.1961 -1.0794

## Cc1ccc(CSCC(F)(F)F)cc1, C10H11F3S

Rotational constants (GHz): 1.126, 0.329, 0.288

25
Cc1ccc(CSCC(F)(F)F)cc1 C10H11F3S
C 1.5266 -1.5184 -3.2614
C 1.2608 -0.8320 -1.9521
C 1.3880 0.5543 -1.8331
C 1.1747 1.1911 -0.6198
C 0.8308 0.4580 0.5169
C 0.5789 1.1421 1.8265
S -0.8966 2.2091 1.8161
C -2.1527 1.0569 1.2526
C -2.7044 0.1538 2.3264
F -3.6334 -0.6645 1.8118
F -3.2805 0.8326 3.3178
F -1.7576 -0.6234 2.8710
C 0.6939 -0.9223 0.4019
C 0.9066 -1.5580 -0.8188
H 1.2632 -0.8780 -4.1012
H 2.5834 -1.7705 -3.3565
H 0.9581 -2.4429 -3.3433
H 1.6540 1.1394 -2.7041
H 1.2610 2.2680 -0.5517
H 0.4991 0.4198 2.6346
H 1.3840 1.8359 2.0688
H -2.9804 1.6497 0.8692
H -1.7653 0.4359 0.4455
H 0.4153 -1.5044 1.2710
H 0.7924 -2.6320 -0.8880

## Cc1ccc(CSCN(C)C)cc1, C11H17NS

Rotational constants (GHz): 1.243, 0.407, 0.339

30
Cc1ccc(CSCN(C)C)cc1 C11H17NS
C 2.4610 -3.5691 0.9399
C 1.6721 -2.3064 1.1416
C 2.2301 -1.2109 1.8038
C 1.5182 -0.0302 1.9606
C 0.2188 0.0884 1.4670
C -0.5494 1.3669 1.6106
S 0.0427 2.6834 0.5051
C -0.1590 1.8347 -1.0716
N -1.5258 1.4446 -1.3524
C -1.5533 0.5053 -2.4607
C -2.3660 2.5941 -1.6377
C -0.3429 -1.0022 0.8082
C 0.3753 -2.1840 0.6494
H 3.0346 -3.5229 0.0133
H 1.8056 -4.4362 0.8800
H 3.1646 -3.7275 1.7552
H 3.2338 -1.2869 2.2026
H 1.9733 0.8114 2.4669
H -1.6063 1.2037 1.4124
H -0.4410 1.7842 2.6112
H 0.4594 0.9373 -1.0618
H 0.2494 2.5262 -1.8242
H -2.5804 0.1919 -2.6411
H -0.9596 -0.3735 -2.2125
H -1.1591 0.9417 -3.3913
H -3.3921 2.2626 -1.7864
H -2.0378 3.1286 -2.5428
H -2.3369 3.2856 -0.7988
H -1.3480 -0.9184 0.4149
H -0.0814 -3.0225 0.1387

## Cc1ccc(CSCS)cc1, C9H12S2

Rotational constants (GHz): 1.546, 0.457, 0.392

23
Cc1ccc(CSCS)cc1 C9H12S2
C 2.8104 0.6238 -2.2926
C 1.5429 0.5663 -1.4879
C 1.5314 0.9116 -0.1398
C 0.3500 0.8845 0.5973
C -0.8503 0.5074 0.0016
C -2.1154 0.4559 0.8044
S -2.6860 -1.2358 1.1341
C -1.2502 -1.8808 1.9992
S -0.8475 -1.0822 3.5758
C -0.8411 0.1512 -1.3479
C 0.3364 0.1846 -2.0799
H 2.8181 -0.1414 -3.0669
H 3.6833 0.4786 -1.6590
H 2.9146 1.5918 -2.7841
H 2.4552 1.2033 0.3434
H 0.3607 1.1544 1.6458
H -2.9451 0.9160 0.2688
H -1.9912 0.9705 1.7557
H -0.3592 -1.7698 1.3822
H -1.4387 -2.9403 2.1497
H -2.0390 -1.2916 4.1468
H -1.7626 -0.1645 -1.8205
H 0.3234 -0.0934 -3.1262